Reaction enthalpies from bond strengths, computed (gas phase, 298.15 K, bond dissociation enthalpies in kcal/mol, machine-learned potential, ±0.5 kcal/mol)

O=C=CC=CC1CC1 + C (methane) → CC1CC1 (methylcyclopropane) + C=CC=C=O; broken C-C in O=C=CC=CC1CC1 111.0, C-H in C (methane) 104.7; formed C-C in CC1CC1 (methylcyclopropane) 98.5, C-H in C=CC=C=O 112.3; ΔH 215.7 - 210.8 = 4.9 kcal/mol

O=C=CC=CC=O + C (methane) → CC=C=O + C=CC=O (acrolein); broken C-C in O=C=CC=CC=O 110.3, C-H in C (methane) 104.7; formed C-C in CC=C=O 92.2, C-H in C=CC=O (acrolein) 111.9; ΔH 215.0 - 204.1 = 10.9 kcal/mol